## Conformers, computed (isolated molecules, atoms numbered as in the SMILES, hydrogens last, machine-learned potential, ±0.1 kcal/mol)

### CN(C)CC(=O)/C=C\O

| conformer | shape | energy above the lowest (kcal/mol) |
| --- | --- | --- |
| 1 | C1-N2-C4-C5 168°; N2-C4-C5-O6 149°; C4-C5-C7-C8 -178°; C7-C8-O9-H20 1°; hydrogen bond O9-H···O6 1.68 Å | 0.00 |
| 2 | C1-N2-C4-C5 62°; N2-C4-C5-O6 -130°; C4-C5-C7-C8 -8°; C7-C8-O9-H20 -13°; hydrogen bond O9-H···N2 1.63 Å | 1.23 |
| 3 | C1-N2-C4-C5 66°; N2-C4-C5-O6 0°; C4-C5-C7-C8 -180°; C7-C8-O9-H20 0°; hydrogen bond O9-H···O6 1.70 Å | 1.70 |
| 4 | C1-N2-C4-C5 -167°; N2-C4-C5-O6 2°; C4-C5-C7-C8 -179°; C7-C8-O9-H20 0°; hydrogen bond O9-H···O6 1.70 Å | 1.90 |
| 5 | C1-N2-C4-C5 63°; N2-C4-C5-O6 -84°; C4-C5-C7-C8 -177°; C7-C8-O9-H20 0°; hydrogen bond O9-H···O6 1.67 Å | 2.49 |

### COC(=O)/C(O)=C/C(=O)CC=O

| conformer | shape | energy above the lowest (kcal/mol) |
| --- | --- | --- |
| 1 | C1-O2-C3-O4 0°; O2-C3-C5-O6 -2°; C3-C5-O6-H16 -180°; C5-C7-C8-O9 1°; C7-C8-C10-C11 -124°; hydrogen bond O6-H···O9 1.68 Å | 0.00 |
| 2 | C1-O2-C3-O4 0°; O2-C3-C5-O6 -1°; C3-C5-O6-H16 180°; C5-C7-C8-O9 0°; C7-C8-C10-C11 -165°; hydrogen bond O6-H···O9 1.69 Å | 0.45 |
| 3 | C1-O2-C3-O4 0°; O2-C3-C5-O6 -2°; C3-C5-O6-H16 180°; C5-C7-C8-O9 -1°; C7-C8-C10-C11 -74°; hydrogen bond O6-H···O9 1.69 Å | 0.73 |
| 4 | C1-O2-C3-O4 0°; O2-C3-C5-O6 179°; C3-C5-O6-H16 180°; C5-C7-C8-O9 0°; C7-C8-C10-C11 -161°; hydrogen bond O6-H···O9 1.69 Å | 1.29 |
| 5 | C1-O2-C3-O4 1°; O2-C3-C5-O6 180°; C3-C5-O6-H16 -179°; C5-C7-C8-O9 0°; C7-C8-C10-C11 69°; hydrogen bond O6-H···O9 1.69 Å | 1.54 |

### COC(=O)/C(O)=C/C(=O)CCC#N

| conformer | shape | energy above the lowest (kcal/mol) |
| --- | --- | --- |
| 1 | C1-O2-C3-O4 0°; O2-C3-C5-O6 0°; C3-C5-O6-H17 180°; C5-C7-C8-O9 0°; C7-C8-C10-C11 180°; hydrogen bond O6-H···O9 1.70 Å | 0.00 |
| 2 | C1-O2-C3-O4 0°; O2-C3-C5-O6 0°; C3-C5-O6-H17 180°; C5-C7-C8-O9 0°; C7-C8-C10-C11 -168°; hydrogen bond O6-H···O9 1.70 Å | 0.62 |
| 3 | C1-O2-C3-O4 0°; O2-C3-C5-O6 178°; C3-C5-O6-H17 180°; C5-C7-C8-O9 0°; C7-C8-C10-C11 -179°; hydrogen bond O6-H···O9 1.70 Å | 0.84 |

### COC(=O)/C(O)=C\C(=O)CCCl

| conformer | shape | energy above the lowest (kcal/mol) |
| --- | --- | --- |
| 1 | C1-O2-C3-O4 -5°; O2-C3-C5-O6 162°; C3-C5-O6-H16 6°; C5-C7-C8-O9 -41°; C7-C8-C10-C11 176°; hydrogen bond O6-H···O4 2.01 Å | 0.00 |
| 2 | C1-O2-C3-O4 -4°; O2-C3-C5-O6 166°; C3-C5-O6-H16 5°; C5-C7-C8-O9 -57°; C7-C8-C10-C11 174°; hydrogen bond O6-H···O4 2.02 Å | 0.12 |
| 3 | C1-O2-C3-O4 1°; O2-C3-C5-O6 -174°; C3-C5-O6-H16 -2°; C5-C7-C8-O9 -126°; C7-C8-C10-C11 114°; hydrogen bond O6-H···O4 2.03 Å | 0.66 |
| 4 | C1-O2-C3-O4 1°; O2-C3-C5-O6 3°; C3-C5-O6-H16 1°; C5-C7-C8-O9 -112°; C7-C8-C10-C11 -157° | 0.87 |

### COC(=O)/C(O)=C\C(=O)CF

| conformer | shape | energy above the lowest (kcal/mol) |
| --- | --- | --- |
| 1 | C1-O2-C3-O4 -7°; O2-C3-C5-O6 162°; C3-C5-O6-H15 6°; C5-C7-C8-O9 138°; C7-C8-C10-F11 -1°; hydrogen bond O6-H···O4 2.05 Å | 0.00 |
| 2 | C1-O2-C3-O4 -6°; O2-C3-C5-O6 159°; C3-C5-O6-H15 7°; C5-C7-C8-O9 -32°; C7-C8-C10-F11 -6°; hydrogen bond O6-H···O4 2.02 Å | 0.85 |
| 3 | C1-O2-C3-O4 1°; O2-C3-C5-O6 -15°; C3-C5-O6-H15 5°; C5-C7-C8-O9 135°; C7-C8-C10-F11 -7° | 1.48 |

### COC(=O)/C(O)=C/C(=O)CP(C)C

| conformer | shape | energy above the lowest (kcal/mol) |
| --- | --- | --- |
| 1 | C1-O2-C3-O4 0°; O2-C3-C5-O6 -3°; C3-C5-O6-H17 180°; C5-C7-C8-O9 0°; C7-C8-C10-P11 -80°; hydrogen bond O6-H···O9 1.67 Å | 0.00 |
| 2 | C1-O2-C3-O4 1°; O2-C3-C5-O6 180°; C3-C5-O6-H17 -179°; C5-C7-C8-O9 0°; C7-C8-C10-P11 -95°; hydrogen bond O6-H···O9 1.67 Å | 0.22 |
| 3 | C1-O2-C3-O4 0°; O2-C3-C5-O6 0°; C3-C5-O6-H17 180°; C5-C7-C8-O9 -1°; C7-C8-C10-P11 -91°; hydrogen bond O6-H···O9 1.67 Å | 0.88 |
| 4 | C1-O2-C3-O4 0°; O2-C3-C5-O6 -179°; C3-C5-O6-H17 -180°; C5-C7-C8-O9 0°; C7-C8-C10-P11 -92°; hydrogen bond O6-H···O9 1.66 Å | 1.84 |